# Conformers, calculated (gas phase, atoms numbered as in the SMILES, hydrogens last, ±0.1 kcal/mol)

## C[C@]1(/C(N)=N\[C@]2(CO)[C@H]3OCC[C@]32CO)CCC[C@@H]([Si](C)(C)C)C1

{"conformer": "1", "shape": "C1-C2-C3-N4 -74°; C2-C3-N4-H28 -176°; C3-N5-C6-C7 -60°; N5-C6-C7-O8 -83°; C6-C7-O8-H32 -62°; C1 on C2 axial; C3 on C2 equatorial; Si20 on C19 equatorial; hydrogen bond O8-H···O10 2.05 Å; hydrogen bond O15-H···N5 1.95 Å", "delta_e_kcal_per_mol": 0.00}
{"conformer": "2", "shape": "C1-C2-C3-N4 26°; C2-C3-N4-H28 -31°; C3-N5-C6-C7 -59°; N5-C6-C7-O8 -43°; C6-C7-O8-H32 3°; C1 on C2 axial; C3 on C2 equatorial; Si20 on C19 equatorial; hydrogen bond O15-H···N5 1.97 Å", "delta_e_kcal_per_mol": 0.92}
{"conformer": "3", "shape": "C1-C2-C3-N4 28°; C2-C3-N4-H28 -174°; C3-N5-C6-C7 -61°; N5-C6-C7-O8 -43°; C6-C7-O8-H32 16°; C1 on C2 axial; C3 on C2 equatorial; Si20 on C19 equatorial; hydrogen bond O8-H···N5 2.27 Å", "delta_e_kcal_per_mol": 3.19}
{"conformer": "4", "shape": "C1-C2-C3-N4 29°; C2-C3-N4-H28 -175°; C3-N5-C6-C7 -68°; N5-C6-C7-O8 98°; C6-C7-O8-H32 180°; C1 on C2 axial; C3 on C2 equatorial; Si20 on C19 equatorial", "delta_e_kcal_per_mol": 4.21}
{"conformer": "5", "shape": "C1-C2-C3-N4 29°; C2-C3-N4-H28 -175°; C3-N5-C6-C7 -61°; N5-C6-C7-O8 102°; C6-C7-O8-H32 -90°; C1 on C2 axial; C3 on C2 equatorial; Si20 on C19 equatorial", "delta_e_kcal_per_mol": 5.78}

## CO[C@H](Cc1ccccc1Br)[C@@H]1CCCCCN1

{"conformer": "1", "shape": "C1-O2-C3-C4 -149°; O2-C3-C4-C5 66°; C3-C4-C5-C6 -94°; O2-C3-C12-C13 -175°", "delta_e_kcal_per_mol": 0.00}
{"conformer": "2", "shape": "C1-O2-C3-C4 -125°; O2-C3-C4-C5 65°; C3-C4-C5-C6 -94°; O2-C3-C12-C13 -177°", "delta_e_kcal_per_mol": 0.45}
{"conformer": "3", "shape": "C1-O2-C3-C4 -77°; O2-C3-C4-C5 -74°; C3-C4-C5-C6 55°; O2-C3-C12-C13 -62°", "delta_e_kcal_per_mol": 1.12}
{"conformer": "4", "shape": "C1-O2-C3-C4 -85°; O2-C3-C4-C5 173°; C3-C4-C5-C6 100°; O2-C3-C12-C13 59°", "delta_e_kcal_per_mol": 1.77}
{"conformer": "5", "shape": "C1-O2-C3-C4 -88°; O2-C3-C4-C5 174°; C3-C4-C5-C6 -61°; O2-C3-C12-C13 58°", "delta_e_kcal_per_mol": 2.32}

## CC(C)(C/C=N\O)N(O)[C@]1([N+](=O)[O-])O[C@H]1CN

{"conformer": "1", "shape": "C1-C2-C4-C5 -59°; C2-C4-C5-N6 -98°; C5-N6-O7-H27 -178°; C1-C2-N8-O9 -176°; C2-N8-O9-H28 -100°; hydrogen bond O9-H···O7 1.91 Å", "delta_e_kcal_per_mol": 0.00}
{"conformer": "2", "shape": "C1-C2-C4-C5 -58°; C2-C4-C5-N6 -98°; C5-N6-O7-H27 -179°; C1-C2-N8-O9 -176°; C2-N8-O9-H28 -99°; hydrogen bond O9-H···O7 1.90 Å", "delta_e_kcal_per_mol": 0.16}
{"conformer": "3", "shape": "C1-C2-C4-C5 59°; C2-C4-C5-N6 100°; C5-N6-O7-H27 176°; C1-C2-N8-O9 175°; C2-N8-O9-H28 97°; hydrogen bond O9-H···O7 1.91 Å", "delta_e_kcal_per_mol": 2.59}
{"conformer": "4", "shape": "C1-C2-C4-C5 57°; C2-C4-C5-N6 100°; C5-N6-O7-H27 177°; C1-C2-N8-O9 -65°; C2-N8-O9-H28 -80°; hydrogen bond O9-H···O13 2.04 Å", "delta_e_kcal_per_mol": 3.38}
{"conformer": "5", "shape": "C1-C2-C4-C5 66°; C2-C4-C5-N6 -101°; C5-N6-O7-H27 -178°; C1-C2-N8-O9 -173°; C2-N8-O9-H28 -126°", "delta_e_kcal_per_mol": 3.55}